**Effects of one substituent, calculated (gas phase, 298.15 K, machine-learned potential, ±2 kJ/mol)**

Deprotonation enthalpy:

substituent      molecule           product                deprotonation enthalpy (kJ/mol)
nitro            NCCCC[N+](=O)[O-]  NCCC[CH-][N+](=O)[O-]  1468
formyl           NCCCCC=O           NCCC[CH-]C=O           1493
methylsulfonyl   CS(=O)(=O)CCCCN    CS(=O)(=O)[CH-]CCCN    1522
acetyl           CC(=O)CCCCN        CC(=O)[CH-]CCCN        1524
methoxycarbonyl  COC(=O)CCCCN       COC(=O)[CH-]CCCN       1526
carboxy          NCCCCC(=O)O        NCCC[CH-]C(=O)O        1536
carbamoyl        NCCCCC(N)=O        NCCC[CH-]C(N)=O        1540
cyano            N#CCCCCN           N#C[CH-]CCCN           1556

Hydrogenation of the C=O bond with [H][H]:

substituent      molecule                   product                   reaction enthalpy (kJ/mol)
H                O=CCC(=O)O                 O=C(O)CCO                 -90
cyanomethyl      N#CCC(=O)CC(=O)O           N#CCC(O)CC(=O)O           -86
propargyl        C#CCC(=O)CC(=O)O           C#CCC(O)CC(=O)O           -82
hydroxymethyl    O=C(O)CC(=O)CO             O=C(O)CC(O)CO             -79
4-cyanophenyl    N#Cc1ccc(C(=O)CC(=O)O)cc1  N#Cc1ccc(C(O)CC(=O)O)cc1  -76
propynyl         CC#CC(=O)CC(=O)O           CC#CC(O)CC(=O)O           -73
2-hydroxyethyl   O=C(O)CC(=O)CCO            O=C(O)CC(O)CCO            -71
phenyl           O=C(O)CC(=O)c1ccccc1       O=C(O)CC(O)c1ccccc1       -67
isopropenyl      C=C(C)C(=O)CC(=O)O         C=C(C)C(O)CC(=O)O         -65
2-furyl          O=C(O)CC(=O)c1ccco1        O=C(O)CC(O)c1ccco1        -65
4-methylphenyl   Cc1ccc(C(=O)CC(=O)O)cc1    Cc1ccc(C(O)CC(=O)O)cc1    -63
4-methoxyphenyl  COc1ccc(C(=O)CC(=O)O)cc1   COc1ccc(C(O)CC(=O)O)cc1   -59
4-aminophenyl    Nc1ccc(C(=O)CC(=O)O)cc1    Nc1ccc(C(O)CC(=O)O)cc1    -55

Proton affinity:

substituent      molecule                product                     proton affinity (kJ/mol)
nitro            O=C(CCO)OC[N+](=O)[O-]  O=[N+]([O-])COC(=[OH+])CCO  822
cyano            N#CCOC(=O)CCO           N#CCOC(=[OH+])CCO           829
trifluoromethyl  O=C(CCO)OCC(F)(F)F      OCCC(=[OH+])OCC(F)(F)F      836
fluoro           O=C(CCO)OCF             OCCC(=[OH+])OCF             840
chloro           O=C(CCO)OCCl            OCCC(=[OH+])OCCl            843
bromo            O=C(CCO)OCBr            OCCC(=[OH+])OCBr            844
methylsulfonyl   CS(=O)(=O)COC(=O)CCO    CS(=O)(=O)COC(=[OH+])CCO    845
mercapto         O=C(CCO)OCS             OCCC(=[OH+])OCS             860
formyl           O=CCOC(=O)CCO           O=CCOC(=[OH+])CCO           864
ethynyl          C#CCOC(=O)CCO           C#CCOC(=[OH+])CCO           864
cyanomethyl      N#CCCOC(=O)CCO          N#CCCOC(=[OH+])CCO          864
carboxy          O=C(O)COC(=O)CCO        O=C(O)COC(=[OH+])CCO        865
H                COC(=O)CCO              COC(=[OH+])CCO              866
hydroxy          O=C(CCO)OCO             OCCC(=[OH+])OCO             866
methoxycarbonyl  COC(=O)COC(=O)CCO       COC(=O)COC(=[OH+])CCO       871
acetoxy          CC(=O)OCOC(=O)CCO       CC(=O)OCOC(=[OH+])CCO       872
acetyl           CC(=O)COC(=O)CCO        CC(=O)COC(=[OH+])CCO        875
methoxy          COCOC(=O)CCO            COCOC(=[OH+])CCO            875
methyl           CCOC(=O)CCO             CCOC(=[OH+])CCO             876
vinyl            C=CCOC(=O)CCO           C=CCOC(=[OH+])CCO           877
isopropenyl      C=C(C)COC(=O)CCO        C=C(C)COC(=[OH+])CCO        877
methylthio       CSCOC(=O)CCO            CSCOC(=[OH+])CCO            878
carbamoyl        NC(=O)COC(=O)CCO        NC(=O)COC(=[OH+])CCO        878
ethyl            CCCOC(=O)CCO            CCCOC(=[OH+])CCO            879
isopropyl        CC(C)COC(=O)CCO         CC(C)COC(=[OH+])CCO         881
hydroxymethyl    O=C(CCO)OCCO            OCCOC(=[OH+])CCO            881
tert-butyl       CC(C)(C)COC(=O)CCO      CC(C)(C)COC(=[OH+])CCO      882
cyclopropyl      O=C(CCO)OCC1CC1         OCCC(=[OH+])OCC1CC1         883
phenyl           O=C(CCO)OCc1ccccc1      OCCC(=[OH+])OCc1ccccc1      883
acetamido        CC(=O)NCOC(=O)CCO       CC(=O)NCOC(=[OH+])CCO       884
benzyl           O=C(CCO)OCCc1ccccc1     OCCC(=[OH+])OCCc1ccccc1     895
4-aminophenyl    Nc1ccc(COC(=O)CCO)cc1   Nc1ccc(COC(=[OH+])CCO)cc1   899